Calculated enthalpies of isomers of C5H7N3O2 (gas phase, 298.15 K, machine-learned potential, ±1.9 kJ/mol)

isomer,enthalpy above the lowest of these (kJ/mol)
Nc1cc(CC(=O)O)n[nH]1,0
CC(=O)Nc1cc(O)n[nH]1,9
COC(=O)c1cc(N)[nH]n1,50
NCc1cc(C(N)=O)no1,98